## Computed geometry (gas phase, Å, at the energy minimum)

27
C11H11NO4
O 0.7517 2.8208 0.2154
H 1.9901 4.8410 -0.7723
C 0.7913 -0.2293 -0.8798
C -1.8217 -2.7174 0.2675
H -2.0747 -3.7612 0.1710
C 2.4823 3.9171 -1.0523
H 2.2839 -1.6898 -0.0780
N -3.8212 -2.4457 1.6680
H 2.4545 3.7960 -2.1337
C 2.1727 -0.8277 -0.7185
H 0.6010 0.2223 -1.8456
H -0.0484 -2.8072 -0.9301
H -3.0161 0.0794 1.7785
H 3.5260 3.9328 -0.7484
C -2.3579 -0.5312 1.1810
C -2.6316 -1.8808 1.0188
O 2.4500 1.6075 -0.6232
C 1.7785 2.7627 -0.4090
C 1.8313 0.4669 -0.0696
C -0.3959 -0.8199 -0.2025
O -4.5205 -1.6900 2.3266
O -4.0411 -3.6379 1.5103
C -1.2320 -0.0046 0.5640
C -0.6982 -2.1742 -0.3412
H 2.8302 -0.7875 -1.5730
H -0.9860 1.0434 0.6747
H 1.7016 0.5145 1.0015

Structure: CC(=O)O[C@@H]1C[C@H]1c1ccc([N+](=O)[O-])cc1